Computed forces (±0.009 eV/Å), one bond to hydrogen stretched or pressed. Atoms in the order of the SMILES, hydrogens last

molecule,bond,relaxed length (Å),length (Å),"force on H, away from its neighbour (eV/Å)",energy above the relaxed shape (eV)
C#CCCC(=O)/C=C(\O)C#C,C4–H15,1.09,1.01,3.67,0.15
C=C[C@H](C)OC(=O)Cc1ccc(N)cc1,C1–H17,1.08,1.30,-4.21,0.56